Reaction energies, calculated (gas phase, 298.15 K, ±2 to 5 kJ/mol)

reaction: heat of reaction (kJ/mol); ΔG (kJ/mol); log10 K
CC1CC(F)CO1 + ClCl (chlorine) -> CC1CC(F)(Cl)CO1 + Cl (hydrogen chloride): -127; -124; 21.8
CC1CC(F)CO1 + ClCl (chlorine) -> CC1OCC(F)C1Cl + Cl (hydrogen chloride): -119; -115; 20.2
CCC=C(O)CC=O + O (water) -> CCC=C(O)CC(O)O: -43; 7; -1.2
CCC=C(O)CC=O + [H][H] (hydrogen) -> CCC=C(O)CCO: -77; -40; 7.0
CCC=C(O)CC=O + C (methane) -> C=C(O)CC=O + CCC (propane): 18; 13; -2.2
CCC=C(O)CC=O + NO (hydroxylamine) -> CCC=C(O)CC=NO + O (water): -58; -49; 8.6
CCC=C(O)CC=O + Br (hydrogen bromide) -> CCC(Br)C(O)CC=O: -55; -7; 1.2
CCC=C(O)CC=O + BrBr (bromine) -> CCC(Br)C(O)(Br)CC=O: -122; -71; 12.4
CCC=C(O)CC=O + OO (hydrogen peroxide) -> CCC=C(O)CC(=O)O + O (water): -373; -366; 64.2
CCC=C(O)CC=O + C (methane) -> CC (ethane) + CC=C(O)CC=O: 10; 6; -1.1
CC(=O)Oc1cccc(C(=O)NCS(C)(=O)=O)c1 + ClCl (chlorine) -> CC(=O)Oc1cccc(C(=O)NC(Cl)S(C)(=O)=O)c1 + Cl (hydrogen chloride): -104; -101; 17.7
CC(=O)Oc1cccc(C(=O)NCS(C)(=O)=O)c1 + ClCl (chlorine) -> CS(=O)(=O)CNC(=O)c1cccc(OC(=O)CCl)c1 + Cl (hydrogen chloride): -93; -89; 15.5
CC(=O)Oc1cccc(C(=O)NCS(C)(=O)=O)c1 + C (methane) -> CC (ethane) + CS(=O)(=O)CNC(=O)c1cccc(OC=O)c1: 44; 43; -7.5
CC(=O)Oc1cccc(C(=O)NCS(C)(=O)=O)c1 + O (water) -> CC(=O)Oc1cccc(C(=O)O)c1 + CS(=O)(=O)CN: 21; 11; -1.9
CC(=O)Oc1cccc(C(=O)NCS(C)(=O)=O)c1 + ClCl (chlorine) -> CC(=O)Oc1cccc(C(=O)NCS(C)(=O)=O)c1Cl + Cl (hydrogen chloride): -105; -102; 17.8
CC(=O)Oc1cccc(C(=O)NCS(C)(=O)=O)c1 + ClCl (chlorine) -> CC(=O)Oc1cc(C(=O)NCS(C)(=O)=O)ccc1Cl + Cl (hydrogen chloride): -116; -113; 19.8
CC(=O)Oc1cccc(C(=O)NCS(C)(=O)=O)c1 + O[N+](=O)[O-] (nitric acid) -> CC(=O)Oc1cc(C(=O)NCS(C)(=O)=O)cc([N+](=O)[O-])c1 + O (water): -118; -111; 19.5
CC(=O)Oc1cccc(C(=O)NCS(C)(=O)=O)c1 + O (water) -> CC(=O)O (acetic acid) + CS(=O)(=O)CNC(=O)c1cccc(O)c1: -11; -17; 3.0
CCOc1coc(C(C)OCn2c(C(C)(C)C)cnc2F)c1 + ClCl (chlorine) -> CCOc1coc(C(C)OCn2c(C(C)(C)C)cnc2F)c1Cl + Cl (hydrogen chloride): -114; -112; 19.5
CCOc1coc(C(C)OCn2c(C(C)(C)C)cnc2F)c1 + C (methane) -> CC (ethane) + CCOc1coc(COCn2c(C(C)(C)C)cnc2F)c1: 23; 18; -3.2
CCOc1coc(C(C)OCn2c(C(C)(C)C)cnc2F)c1 + ClCl (chlorine) -> CCOc1coc(C(C)OCn2c(C(C)(C)CCl)cnc2F)c1 + Cl (hydrogen chloride): -116; -115; 20.1
CCOc1coc(C(C)OCn2c(C(C)(C)C)cnc2F)c1 + O[N+](=O)[O-] (nitric acid) -> CCOc1cc(C(C)OCn2c(C(C)(C)C)cnc2F)oc1[N+](=O)[O-] + O (water): -113; -104; 18.2
CCOc1coc(C(C)OCn2c(C(C)(C)C)cnc2F)c1 + O[N+](=O)[O-] (nitric acid) -> CCOc1coc(C(C)OCn2c(C(C)(C)C)cnc2F)c1[N+](=O)[O-] + O (water): -98; -92; 16.2
CCOc1coc(C(C)OCn2c(C(C)(C)C)cnc2F)c1 + ClCl (chlorine) -> CC(Cl)Oc1coc(C(C)OCn2c(C(C)(C)C)cnc2F)c1 + Cl (hydrogen chloride): -128; -124; 21.8
CCOc1coc(C(C)OCn2c(C(C)(C)C)cnc2F)c1 + ClCl (chlorine) -> CCOc1cc(C(C)OCn2c(C(C)(C)C)cnc2F)oc1Cl + Cl (hydrogen chloride): -108; -109; 19.0
COC1CCC1C(C)=O + C (methane) -> CC (ethane) + COC1CCC1C=O: 45; 42; -7.4
COC1CCC1C(C)=O + CN (methylamine) -> CN=C(C)C1CCC1OC + O (water): -1; 3; -0.5
COC1CCC1C(C)=O + ClCl (chlorine) -> COC1(Cl)CCC1C(C)=O + Cl (hydrogen chloride): -144; -140; 24.6
COC1CCC1C(C)=O + NO (hydroxylamine) -> COC1CCC1C(C)=NO + O (water): -45; -39; 6.8
COC1CCC1C(C)=O + C (methane) -> CC=O (acetaldehyde) + COC1CCC1C: 41; 34; -5.9
COC1CCC1C(C)=O + [H][H] (hydrogen) -> COCCCCC(C)=O: -124; -94; 16.4
COC1CCC1C(C)=O + ClCl (chlorine) -> COC1CCC1C(=O)CCl + Cl (hydrogen chloride): -103; -99; 17.3
COC1CCC1C(C)=O + C#N (hydrogen cyanide) -> COC1CCC1C(C)(O)C#N: -50; 2; -0.4
CC(=O)C1CCCC1C#N + O (water) -> CC(=O)C1CCCC1C(N)=O: -84; -35; 6.1
CC(=O)C1CCCC1C#N + O (water) -> CC(O)(O)C1CCCC1C#N: -24; 28; -4.9
CC(=O)C1CCCC1C#N + NO (hydroxylamine) -> CC(=NO)C1CCCC1C#N + O (water): -41; -33; 5.8
CC(=O)C1CCCC1C#N + C#N (hydrogen cyanide) -> CC(O)(C#N)C1CCCC1C#N: -44; 4; -0.8
CC(=O)C1CCCC1C#N + CN (methylamine) -> CN=C(C)C1CCCC1C#N + O (water): -3; 1; -0.2
CC(=O)C1CCCC1C#N + CO (methanol) -> COC(C)(O)C1CCCC1C#N: -39; 19; -3.4
CC(=O)C1CCCC1C#N + [H][H] (hydrogen) -> CC(O)C1CCCC1C#N: -61; -24; 4.1
CC(=O)C1CCCC1C#N + ClCl (chlorine) -> CC(=O)C1C(Cl)CCC1C#N + Cl (hydrogen chloride): -124; -120; 21.1
CN(C)c1cc(Cl)no1 + ClCl (chlorine) -> CN(C)c1onc(Cl)c1Cl + Cl (hydrogen chloride): -94; -91; 16.0
CN(C)c1cc(Cl)no1 + O[N+](=O)[O-] (nitric acid) -> CN(C)c1onc(Cl)c1[N+](=O)[O-] + O (water): -91; -84; 14.8
CN(C)c1cc(Cl)no1 + ClCl (chlorine) -> CN(CCl)c1cc(Cl)no1 + Cl (hydrogen chloride): -130; -126; 22.1
C=Cc1nc[nH]n1 + Cl (hydrogen chloride) -> CC(Cl)c1nc[nH]n1: -54; -11; 1.9
C=Cc1nc[nH]n1 + O (water) -> CC(O)c1nc[nH]n1: -40; 6; -1.0
C=Cc1nc[nH]n1 + Br (hydrogen bromide) -> BrCCc1nc[nH]n1: -63; -20; 3.5
C=Cc1nc[nH]n1 + O (water) -> OCCc1nc[nH]n1: -39; 9; -1.5
C=Cc1nc[nH]n1 + Cl (hydrogen chloride) -> ClCCc1nc[nH]n1: -54; -11; 1.9
C=Cc1nc[nH]n1 + [H][H] (hydrogen) -> CCc1nc[nH]n1: -119; -85; 14.9
C=Cc1nc[nH]n1 + BrBr (bromine) -> BrCC(Br)c1nc[nH]n1: -107; -61; 10.8
C=Cc1nc[nH]n1 + ClCl (chlorine) -> C=Cc1n[nH]c(Cl)n1 + Cl (hydrogen chloride): -111; -109; 19.1
CN(C)C=CN(C)C + [H][H] (hydrogen) -> CN(C)CCN(C)C: -95; -57; 10.0
CN(C)C=CN(C)C + Br (hydrogen bromide) -> CN(C)CC(Br)N(C)C: -75; -32; 5.5
CN(C)C=CN(C)C + BrBr (bromine) -> CN(C)C(Br)C(Br)N(C)C: -142; -98; 17.3
CN(C)C=CN(C)C + Cl (hydrogen chloride) -> CN(C)CC(Cl)N(C)C: -64; -20; 3.5
CN(C)C=CN(C)C + C=CC=C (1,3-butadiene) -> CN(C)C1CC=CCC1N(C)C: -132; -68; 12.0
CN(C)C=CN(C)C + ClCl (chlorine) -> CN(C)C=CN(C)CCl + Cl (hydrogen chloride): -144; -144; 25.2
CN(C)C=CN(C)C + O (water) -> CN(C)CC(O)N(C)C: -44; 1; -0.2
CC(C)(C)c1cnc(Br)cn1 + O[N+](=O)[O-] (nitric acid) -> CC(C)(C)c1cnc(Br)c([N+](=O)[O-])n1 + O (water): -94; -89; 15.5
CC(C)(C)c1cnc(Br)cn1 + Cl (hydrogen chloride) -> CC(C)(C)c1cnc(Cl)cn1 + Br (hydrogen bromide): 3; 3; -0.5
CC(C)(C)c1cnc(Br)cn1 + ClCl (chlorine) -> CC(C)(CCl)c1cnc(Br)cn1 + Cl (hydrogen chloride): -121; -117; 20.5
CC(C)(C)c1cnc(Br)cn1 + C (methane) -> CC (ethane) + CC(C)c1cnc(Br)cn1: 18; 11; -1.9
CC(C)(C)c1cnc(Br)cn1 + O[N+](=O)[O-] (nitric acid) -> CC(C)(C)c1ncc(Br)nc1[N+](=O)[O-] + O (water): -89; -82; 14.4
CC(C)(C)c1cnc(Br)cn1 + ClCl (chlorine) -> CC(C)(C)c1cnc(Br)c(Cl)n1 + Cl (hydrogen chloride): -119; -116; 20.4
CC(C)(C)c1cnc(Br)cn1 + ClCl (chlorine) -> CC(C)(C)c1ncc(Br)nc1Cl + Cl (hydrogen chloride): -108; -105; 18.4
CSc1ccccc1C(=O)O + CO (methanol) -> COC(=O)c1ccccc1SC + O (water): -25; -19; 3.4
CSc1ccccc1C(=O)O + ClCl (chlorine) -> CSc1cc(Cl)ccc1C(=O)O + Cl (hydrogen chloride): -120; -118; 20.7
CSc1ccccc1C(=O)O + ClCl (chlorine) -> O=C(O)c1ccccc1SCCl + Cl (hydrogen chloride): -115; -113; 19.8
CSc1ccccc1C(=O)O + OO (hydrogen peroxide) -> CS(=O)c1ccccc1C(=O)O + O (water): -227; -220; 38.5
CSc1ccccc1C(=O)O + CN (methylamine) -> CNC(=O)c1ccccc1SC + O (water): -39; -37; 6.4
CSc1ccccc1C(=O)O + C (methane) -> CSc1ccccc1C + O=CO (formic acid): 26; 14; -2.4
CSc1ccccc1C(=O)O + O[N+](=O)[O-] (nitric acid) -> CSc1c(C(=O)O)cccc1[N+](=O)[O-] + O (water): -101; -96; 16.9
CSc1ccccc1C(=O)O + O[N+](=O)[O-] (nitric acid) -> CSc1cc([N+](=O)[O-])ccc1C(=O)O + O (water): -117; -114; 19.9
C=CCNC(=O)c1cccc(C(N)=O)c1 + ClCl (chlorine) -> C=CCNC(=O)c1ccc(Cl)c(C(N)=O)c1 + Cl (hydrogen chloride): -112; -110; 19.3
C=CCNC(=O)c1cccc(C(N)=O)c1 + O[N+](=O)[O-] (nitric acid) -> C=CCNC(=O)c1cc(C(N)=O)ccc1[N+](=O)[O-] + O (water): -99; -93; 16.3
C=CCNC(=O)c1cccc(C(N)=O)c1 + Br (hydrogen bromide) -> CC(Br)CNC(=O)c1cccc(C(N)=O)c1: -91; -42; 7.4
C=CCNC(=O)c1cccc(C(N)=O)c1 + ClCl (chlorine) -> C=CCNC(=O)c1cc(Cl)cc(C(N)=O)c1 + Cl (hydrogen chloride): -120; -117; 20.6
C=CCNC(=O)c1cccc(C(N)=O)c1 + Br (hydrogen bromide) -> NC(=O)c1cccc(C(=O)NCCCBr)c1: -78; -30; 5.2
C=CCNC(=O)c1cccc(C(N)=O)c1 + O (water) -> C=CCNC(=O)c1cccc(C(=O)O)c1 + N (ammonia): 1; 1; -0.1
C=CCNC(=O)c1cccc(C(N)=O)c1 + O (water) -> C=CCN + NC(=O)c1cccc(C(=O)O)c1: 23; 17; -3.0
C=CCNC(=O)c1cccc(C(N)=O)c1 + O[N+](=O)[O-] (nitric acid) -> C=CCNC(=O)c1ccc([N+](=O)[O-])c(C(N)=O)c1 + O (water): -99; -91; 15.9